One bond to hydrogen stretched or pressed, calculated positions (Å) and forces (kJ/mol/Å, ±0.9). Atoms in the order of the SMILES, hydrogens last

molecule,bond,relaxed length (Å),length (Å),"force on H, away from its neighbour (kJ/mol/Å)",energy above the relaxed shape (kJ/mol)
C=CC[C@](N)(O)C[Si](C)(C)C,C10–H25,1.091,1.200,-253.8,15.4
C/C(=C\N)[S@](C)=O,C1–H8,1.091,0.959,615.2,35.6
C=CO[C@H](/C=C\[SiH3])CCl,Si7–H18,1.474,1.297,474.1,36.7

C=CC[C@](N)(O)C[Si](C)(C)C

30
positions, forces
C -1.736 2.378 3.336 -1.2 -3.1 2.7
C -0.906 1.351 3.152 1.1 3.9 -3.8
C 0.134 1.305 2.077 -5.5 0.8 0.4
C -0.171 0.255 0.996 1.5 0.5 2.6
N -1.457 0.441 0.343 -1.6 3.3 -2.8
O -0.217 -0.980 1.693 -0.5 0.4 -0.4
C 0.930 0.243 -0.064 1.9 0.1 1.3
Si 0.694 -0.843 -1.590 4.1 -5.8 6.5
C -0.421 -0.009 -2.839 2.1 0.4 -2.1
C 2.390 -1.060 -2.348 137.1 -108.3 145.6
C -0.005 -2.527 -1.172 -2.0 -1.0 -0.2
H -2.483 2.368 4.118 1.4 -0.1 -1.6
H -1.680 3.262 2.714 0.2 2.1 -0.7
H -0.985 0.478 3.785 0.0 -2.6 1.7
H 1.105 1.060 2.509 3.5 -1.1 1.1
H 0.216 2.280 1.595 0.1 -0.2 -0.2
H -2.160 0.676 1.036 0.9 -0.5 0.0
H -1.410 1.214 -0.310 -0.4 -2.2 1.6
H -0.622 -1.614 1.096 0.2 -0.4 0.2
H 1.098 1.266 -0.421 0.0 0.2 0.1
H 1.856 -0.058 0.434 -1.7 0.3 -1.3
H -0.091 1.010 -3.049 -0.6 -0.8 -0.2
H -1.450 0.028 -2.482 0.2 0.2 0.5
H -0.413 -0.557 -3.783 -0.1 0.2 0.1
H 3.131 -1.632 -1.597 -155.7 121.2 -159.7
H 2.337 -1.640 -3.271 6.3 -5.7 3.9
H 2.841 -0.096 -2.588 7.6 -3.2 5.1
H 0.013 -3.168 -2.057 0.1 0.8 0.5
H 0.573 -3.027 -0.393 0.3 0.7 -0.4
H -1.045 -2.454 -0.848 1.1 0.0 -0.5

C/C(=C\N)[S@](C)=O

16
positions, forces
C 0.029 1.418 -0.103 329.5 -60.6 478.5
C 0.375 -0.017 0.139 6.2 -7.1 7.3
C 1.402 -0.680 -0.416 -6.1 0.0 3.0
N 2.227 -0.186 -1.404 -0.2 5.6 -3.1
S -0.560 -0.928 1.325 2.0 0.5 0.6
C -2.151 -0.866 0.488 1.9 -0.4 -3.7
O -0.729 -0.075 2.529 0.0 -0.9 -0.9
H -0.515 1.533 -0.884 -349.5 70.4 -501.4
H 0.929 2.022 -0.229 5.6 -0.5 9.6
H -0.508 1.814 0.759 8.6 -2.2 6.2
H 1.593 -1.706 -0.131 0.5 -1.6 0.2
H 2.217 0.811 -1.537 0.8 -2.9 0.4
H 3.146 -0.586 -1.452 2.9 -1.3 0.2
H -2.080 -1.388 -0.465 -0.3 0.5 1.5
H -2.432 0.176 0.347 -0.6 1.2 0.1
H -2.869 -1.355 1.141 -1.2 -0.9 1.4

C=CO[C@H](/C=C\[SiH3])CCl

20
positions, forces
C -1.197 -0.468 -2.424 0.7 0.5 4.1
C -0.037 -0.664 -1.799 -2.3 0.6 0.7
O 0.258 -0.449 -0.487 2.5 -1.5 -1.7
C -0.751 0.114 0.333 -1.9 2.4 2.4
C -0.089 0.807 1.482 -1.0 1.1 1.6
C 1.221 1.055 1.594 -0.9 2.7 0.3
Si 2.600 0.678 0.390 -91.7 448.5 30.1
C -1.673 -1.008 0.800 -1.5 0.1 -1.3
Cl -3.156 -0.333 1.521 0.5 0.0 0.2
H -2.091 -0.108 -1.939 0.8 -0.4 -1.3
H -1.244 -0.682 -3.479 -0.5 -0.6 -2.4
H 0.836 -1.038 -2.312 1.1 -0.5 -1.1
H -1.336 0.841 -0.240 1.0 -1.2 -0.2
H -0.776 1.114 2.264 -0.3 -0.8 0.0
H 1.519 1.563 2.505 -1.3 1.7 2.0
H 2.366 1.241 -0.953 -0.6 5.7 -0.9
H 3.802 1.342 0.942 0.2 5.3 0.8
H 2.867 -0.588 0.298 94.7 -463.3 -33.8
H -1.184 -1.616 1.555 0.8 -0.8 0.7
H -1.972 -1.628 -0.038 -0.3 0.3 -0.5